**Enthalpies of isomers of C5H10O3 (calculated, gas phase, 298.15 K, machine-learned potential, ±0.8 kJ/mol)**

| isomer | ΔH relative to the lowest isomer listed (kJ/mol) |
| --- | --- |
| CO[C@H]1CO[C@@H](O)C1 | 0.0 |
| CO[C@H]1CO[C@H](O)C1 | 3.0 |